**Geometry and vibrations (calculated, isolated molecules, Å, at the energy minimum)**

ClC[C@@H](Cl)CCCc1ccccc1, C11H14Cl2

Harmonic vibrations (cm^-1): 10, 26, 51, 88, 108, 131, 200, 221, 269, 302, 363, 382, 393, 411, 493, 496, 586, 629, 678, 710, 752, 758, 777, 833, 847, 858, 906, 931, 971, 986, 1004, 1013, 1021, 1050, 1064, 1085, 1106, 1141, 1160, 1173, 1188, 1199, 1214, 1232, 1263, 1306, 1325, 1332, 1346, 1358, 1378, 1393, 1416, 1480, 1487, 1492, 1492, 1503, 1533, 1632, 1654, 3037, 3039, 3046, 3080, 3085, 3096, 3097, 3117, 3165, 3168, 3168, 3186, 3195, 3207
Zero-point energy: 592 kJ/mol
Entropy at 298.15 K (vibrations below 60 cm^-1 counted as 60): 479.6 J/(mol K)
Rotational constants (GHz): 0.866, 0.387, 0.299

27
C11H14Cl2
H -0.8432 3.8872 2.0850
C -1.4117 1.1294 0.1971
H -1.7082 3.2268 -0.1400
C -0.9724 0.1380 1.0716
C 1.2575 -1.1291 -0.5685
H 0.9698 -1.8369 1.4190
C 1.5094 -0.3637 -2.9731
H -1.5706 -1.4433 -0.2321
C -0.8787 2.8447 1.8024
C -0.9782 -1.3149 0.6760
Cl 0.4859 -2.7842 -2.5955
C -1.3650 2.4738 0.5555
Cl 1.5495 1.3786 -2.5832
H -0.1468 -0.2330 3.0185
H -0.0662 2.1433 3.6626
C 0.6610 -1.1081 -1.9616
H 0.3594 -2.9314 0.1931
C -0.4864 0.5245 2.3227
H 2.5330 -0.7282 -2.9652
H 1.3776 -0.0886 -0.2592
H -1.4733 -1.9026 1.4513
H 2.2557 -1.5682 -0.6302
C 0.4319 -1.8790 0.4700
H -0.3436 -0.6923 -1.9590
H 1.0936 -0.4564 -3.9704
C -0.4406 1.8639 2.6878
H -1.7992 0.8497 -0.7746

ClCC[C@@H](Cl)Cc1ccccc1, C10H12Cl2

Harmonic vibrations (cm^-1): 28, 31, 59, 82, 121, 203, 228, 257, 328, 349, 390, 410, 473, 530, 576, 629, 679, 702, 714, 769, 819, 853, 860, 890, 932, 983, 989, 1007, 1019, 1044, 1050, 1058, 1106, 1126, 1172, 1179, 1187, 1200, 1230, 1246, 1299, 1324, 1330, 1352, 1356, 1370, 1412, 1468, 1488, 1492, 1494, 1534, 1633, 1654, 3034, 3051, 3087, 3097, 3102, 3114, 3164, 3169, 3171, 3188, 3197, 3209
Zero-point energy: 516 kJ/mol
Entropy at 298.15 K (vibrations below 60 cm^-1 counted as 60): 458.9 J/(mol K)
Rotational constants (GHz): 0.981, 0.410, 0.338

24
C10H12Cl2
H -1.0820 -3.5740 -1.4031
C -1.0379 0.6505 -1.0656
C 1.7197 2.1320 1.8909
H 3.1797 2.0598 0.3181
H -0.7074 -3.8211 0.3137
H 0.2865 -0.8839 -1.8062
H -1.9601 -1.7288 0.0604
C -0.5040 1.4405 1.2733
H -0.3087 -1.3849 0.5823
Cl -1.7937 -1.2999 -2.7785
H -2.0659 0.7149 -0.7060
C -0.5364 -3.1854 -0.5491
C 0.3901 1.9123 2.2295
H -0.9748 1.2435 -1.9781
C -0.9121 -1.7504 -0.2506
C 2.1482 1.8865 0.5902
H 2.4168 2.4953 2.6322
Cl 1.2032 -3.3320 -0.9452
C 1.2507 1.4212 -0.3625
H -1.5389 1.2700 1.5414
C -0.7260 -0.8002 -1.4172
C -0.0853 1.1897 -0.0317
H 0.0482 2.1064 3.2363
H 1.5900 1.2380 -1.3744

ClCCC[C@@H](Cl)Br, C4H7BrCl2

Harmonic vibrations (cm^-1): 48, 51, 159, 196, 220, 240, 327, 386, 489, 637, 692, 739, 801, 891, 962, 1016, 1078, 1128, 1178, 1188, 1231, 1282, 1321, 1340, 1386, 1400, 1477, 1485, 1505, 3052, 3065, 3091, 3102, 3117, 3149, 3155
Zero-point energy: 279 kJ/mol
Entropy at 298.15 K (vibrations below 60 cm^-1 counted as 60): 397.7 J/(mol K)
Rotational constants (GHz): 1.685, 0.590, 0.483

14
C4H7BrCl2
C -0.4018 -0.5596 -0.8512
H 1.6360 -0.0059 -0.4106
H -1.1435 -1.2669 -0.4758
C -1.0882 0.7863 -0.9614
C 0.5968 0.0120 1.4192
Br 2.2254 -0.0789 2.4680
H -1.4828 1.1224 -0.0063
C 0.8313 -0.5810 0.0475
H 0.3444 1.0655 1.3831
Cl 0.0334 2.0619 -1.5276
H -0.1055 -0.8943 -1.8454
H -1.9008 0.7501 -1.6798
Cl -0.7261 -0.8054 2.2759
H 1.1814 -1.6061 0.1644

ClCCC[C@@H]1CO1, C5H9ClO

Harmonic vibrations (cm^-1): 54, 78, 130, 179, 259, 401, 416, 496, 684, 762, 820, 851, 895, 956, 1005, 1029, 1088, 1106, 1124, 1164, 1176, 1215, 1238, 1291, 1309, 1316, 1348, 1406, 1462, 1478, 1493, 1496, 1537, 3034, 3042, 3076, 3089, 3099, 3112, 3124, 3152, 3206
Zero-point energy: 354 kJ/mol
Entropy at 298.15 K (vibrations below 60 cm^-1 counted as 60): 371.3 J/(mol K)
Rotational constants (GHz): 7.097, 0.808, 0.761

16
C5H9ClO
H 0.3992 -1.8295 1.0553
H 1.8466 0.2656 0.2765
C 1.1776 1.8173 -1.0315
Cl 1.8685 1.0932 -2.5177
C -0.1456 -0.2468 -0.3751
H -1.0713 0.2684 -0.6413
H 0.2631 2.3207 -1.3342
H -2.5999 -1.3332 0.4131
H 1.8971 2.5557 -0.6924
H 0.1871 -0.8036 -1.2528
C 0.9118 0.7716 0.0285
C -0.4307 -1.2026 0.7429
H -1.9241 -2.6286 1.5268
O -1.1747 -0.6636 1.8416
C -1.7804 -1.6771 1.0319
H 0.5758 1.2927 0.9284

Clc1ccc([C@@H](Cl)CCc2ccco2)cc1, C13H12Cl2O

Harmonic vibrations (cm^-1): 22, 36, 43, 62, 72, 130, 147, 190, 214, 260, 301, 344, 350, 388, 416, 470, 488, 535, 611, 633, 637, 650, 700, 724, 747, 760, 816, 820, 841, 850, 876, 887, 899, 934, 965, 973, 983, 1022, 1034, 1038, 1092, 1107, 1120, 1125, 1162, 1186, 1198, 1223, 1230, 1245, 1261, 1287, 1312, 1328, 1363, 1370, 1388, 1424, 1443, 1480, 1492, 1532, 1552, 1623, 1645, 1646, 3046, 3060, 3095, 3101, 3118, 3184, 3185, 3212, 3213, 3255, 3267, 3292
Zero-point energy: 573 kJ/mol
Entropy at 298.15 K (vibrations below 60 cm^-1 counted as 60): 512.7 J/(mol K)
Rotational constants (GHz): 0.607, 0.250, 0.198

28
C13H12Cl2O
Cl -2.7640 1.6117 1.1351
H 3.1506 3.4787 1.1657
C -1.7317 -2.2021 -2.2724
H -0.4311 1.1524 2.6558
H -2.9668 -3.2066 -0.8378
C -0.5382 0.3208 1.9603
H 3.8146 2.0971 -1.0947
H -0.4828 -1.0013 -3.5305
C -0.9559 -1.0910 -2.5640
H -2.7022 -1.4323 0.8672
C -1.1962 0.8404 0.6896
C 3.1652 1.7895 -0.2950
H -0.1968 0.7672 -1.8135
H -1.1917 -0.4158 2.4289
C -1.4177 -0.2165 -0.3538
H 0.7241 -1.1971 1.0659
H 2.4326 -0.2703 -0.8645
O 2.0092 1.8107 1.6143
C -0.8046 -0.1014 -1.5974
C 2.8615 2.5069 0.8116
C -2.1997 -1.3408 -0.0866
C 1.7668 0.6168 0.9989
H 1.2615 -0.6276 2.6394
Cl -1.9271 -3.4428 -3.4634
C 0.8312 -0.3085 1.6882
C -2.3602 -2.3362 -1.0392
H -0.5973 1.6436 0.2656
C 2.4466 0.5545 -0.1737

F[C@@H](Cl)CCC1CC1, C6H10ClF

Harmonic vibrations (cm^-1): 62, 79, 111, 195, 253, 336, 360, 390, 436, 550, 688, 771, 802, 830, 855, 941, 952, 976, 1050, 1069, 1083, 1087, 1115, 1140, 1150, 1206, 1228, 1248, 1271, 1330, 1347, 1357, 1416, 1435, 1474, 1485, 1496, 1520, 3039, 3043, 3082, 3102, 3140, 3141, 3144, 3149, 3228, 3242
Zero-point energy: 397 kJ/mol
Entropy at 298.15 K (vibrations below 60 cm^-1 counted as 60): 386.4 J/(mol K)
Rotational constants (GHz): 2.807, 0.965, 0.862

18
C6H10ClF
H -0.8241 -1.1910 -0.6053
H -2.5833 0.1612 0.5564
H 2.2672 0.1455 -2.2792
H -1.3954 0.1448 -1.5855
H 0.1448 0.4730 1.8839
C -0.8262 -0.1021 -0.6874
F -1.5638 0.8694 2.8296
C 1.5554 -0.3962 -1.6763
C -0.9038 0.1972 1.8384
Cl -0.9767 -1.5419 2.2165
H 1.1959 -1.3165 -2.1124
H 0.6973 1.4661 -0.8838
H -1.5641 1.5915 0.4246
H 2.5456 0.2132 0.2193
C 0.5900 0.3889 -0.8395
H 1.4694 -1.2496 0.3711
C 1.7208 -0.3560 -0.1819
C -1.5490 0.5025 0.5116